## Calculated reaction enthalpies from bond strengths (gas phase, 298.15 K, bond dissociation enthalpies in kcal/mol, machine-learned potential, ±0.6 kcal/mol)

CN(CC(C)(C)C)C(=O)CS + methane (C) → neopentane (CC(C)(C)C) + CN(C)C(=O)CS
Broken: C-C in CN(CC(C)(C)C)C(=O)CS 79.7, C-H in methane (C) 104.7
Formed: C-C in neopentane (CC(C)(C)C) 87.6, C-H in CN(C)C(=O)CS 92.5
ΔH = 184.4 - 180.1 = 4.3 kcal/mol

O=C1OCCC1c1cccs1 + chloromethane (CCl) → CC1CCOC1=O + 2-chlorothiophene (Clc1cccs1)
Broken: C-C in O=C1OCCC1c1cccs1 101.6, C-Cl in chloromethane (CCl) 83.6
Formed: C-C in CC1CCOC1=O 85.5, C-Cl in 2-chlorothiophene (Clc1cccs1) 97.8
ΔH = 185.2 - 183.3 = 1.9 kcal/mol

Cc1ccc(NC(N)=S)cc1 + chloromethane (CCl) → Cc1ccc(C)cc1 + NC(=S)NCl
Broken: C-N in Cc1ccc(NC(N)=S)cc1 94.9, C-Cl in chloromethane (CCl) 83.6
Formed: C-C in Cc1ccc(C)cc1 103.2, N-Cl in NC(=S)NCl 51.4
ΔH = 178.5 - 154.6 = 23.9 kcal/mol

BCOC + chlorine (ClCl) → hydrogen chloride (Cl) + BCOCCl
Broken: H-C in BCOC 96.0, Cl-Cl in chlorine (ClCl) 57.8
Formed: H-Cl in hydrogen chloride (Cl) 103.0, C-Cl in BCOCCl 83.6
ΔH = 153.8 - 186.6 = -32.8 kcal/mol

CSCNc1cccc(N(C)C)c1 + chloromethane (CCl) → methane (C) + CSCNc1cccc(N(C)C)c1Cl
Broken: H-C in CSCNc1cccc(N(C)C)c1 110.8, C-Cl in chloromethane (CCl) 83.6
Formed: H-C in methane (C) 104.7, C-Cl in CSCNc1cccc(N(C)C)c1Cl 94.2
ΔH = 194.4 - 198.9 = -4.5 kcal/mol